# Geometry and vibrations of O=C(Nc1ccccc1)Nc1nncc2ccccc12, C15H12N4O, calculated (isolated molecules, Å, at the energy minimum)

32
C15H12N4O
C 1.763 0.993 -2.986
H 5.156 2.160 -1.559
C -3.070 -1.608 4.077
C -4.233 -1.991 3.422
H -5.075 -2.374 3.981
H 4.744 2.256 -3.998
H -1.164 -0.471 0.171
H 1.936 0.647 0.938
H -5.198 -2.171 1.509
H -3.272 -1.297 0.246
C -4.301 -1.878 2.037
C -2.052 -1.001 1.987
H 3.449 1.343 -0.035
H 0.268 0.568 -4.514
C 0.203 -0.087 1.583
O 0.629 -0.042 2.722
N -1.012 -0.514 1.178
N -0.239 0.041 -1.339
C -3.220 -1.386 1.323
H -1.075 -0.817 3.887
H -3.004 -1.693 5.153
C 3.971 1.887 -3.339
C 3.235 1.369 -1.094
C 0.900 0.431 -0.814
C 4.205 1.833 -1.953
N -0.451 0.097 -2.683
N 1.058 0.352 0.550
C 2.765 1.473 -3.852
H 2.570 1.508 -4.915
C -1.974 -1.113 3.375
C 1.994 0.940 -1.604
C 0.494 0.547 -3.455

Harmonic vibrations (cm^-1): 21, 32, 64, 70, 84, 138, 168, 173, 204, 255, 270, 345, 388, 406, 412, 414, 454, 496, 510, 517, 534, 568, 603, 624, 668, 670, 703, 715, 752, 764, 768, 793, 793, 812, 825, 854, 873, 878, 920, 923, 923, 976, 986, 1004, 1007, 1009, 1019, 1045, 1054, 1074, 1110, 1136, 1172, 1185, 1196, 1200, 1246, 1276, 1284, 1291, 1330, 1343, 1361, 1383, 1399, 1449, 1472, 1485, 1511, 1537, 1550, 1602, 1619, 1634, 1655, 1666, 1669, 1776, 3173, 3178, 3185, 3186, 3191, 3195, 3202, 3209, 3213, 3252, 3361, 3660
Zero-point energy: 6.763 eV
Entropy at 298.15 K (vibrations below 60 cm^-1 counted as 60): 525.4 J/(mol K)
Rotational constants (GHz): 1.050, 0.156, 0.136